Relaxed molecules, calculated positions (pm). Atoms in the order of the SMILES, hydrogens last

{"atoms": ["C", "C", "C", "C", "C", "C", "C", "C", "C", "O", "O", "H", "H", "H", "H", "H", "H", "H", "H", "H", "H", "H", "H", "H", "H"],
 "positions": [[344.1, -27.7, -23.4], [231.1, 7.2, 40.7], [100.8, -18.0, -21.3], [-20.4, 14.2, 25.6], [-151.4, -13.2, -43.2], [-222.0, 120.9, -65.9], [-135.3, -85.0, -176.7], [-236.9, -99.1, 50.6], [241.4, 69.7, 175.6], [149.2, 94.2, 249.4], [368.8, 97.8, 210.9], [441.3, -10.5, 19.8], [338.8, -74.5, -120.7], [108.5, -67.9, -117.2], [-28.1, 63.9, 121.4], [-234.4, 174.5, 28.2], [-164.6, 183.9, -133.7], [-320.9, 104.7, -109.1], [-86.5, -181.6, -164.2], [-76.9, -25.6, -247.1], [-233.5, -102.5, -221.0], [-250.6, -49.4, 146.7], [-189.6, -195.6, 68.6], [-335.4, -116.4, 6.9], [362.8, 136.0, 299.3]]}

Bonds of each atom but hydrogen, with their lengths:
C1: C2 134.5, H12 107.7, H13 108.1
C2: C1 134.5, C3 146.5, C9 149.0
C3: C2 146.5, C4 133.9, H14 108.4
C4: C3 133.9, C5 150.5, H15 108.2
C5: C4 150.5, C6 153.2, C7 152.4, C8 153.3
C6: C5 153.2, H16 109.0, H17 108.9, H18 109.1
C7: C5 152.4, H19 108.9, H20 109.1, H21 109.1
C8: C5 153.3, H22 109.1, H23 109.0, H24 109.1
C9: C2 149.0, O10 120.6, O11 135.2
O10: C9 120.6
O11: C9 135.2, H25 96.5

Double bonds: C1=C2, C3=C4, C9=O10

C3=C4 E: C2 and C5 on opposite sides

SMILES: C=C(/C=C/C(C)(C)C)C(=O)O


{"atoms": ["C", "O", "C", "C", "C", "O", "C", "C", "C", "O", "O", "H", "H", "H", "H", "H", "H", "H", "H", "H", "H", "H", "H"],
 "positions": [[14.9, 36.1, 384.4], [-117.3, 1.0, 350.4], [-122.7, -91.3, 242.8], [-82.7, -31.4, 111.8], [24.0, -76.2, 45.4], [72.1, -33.5, -73.6], [0.3, 71.9, -135.6], [67.3, 98.4, -268.0], [41.9, -12.7, -366.4], [-53.4, -85.9, -365.9], [138.4, -18.9, -460.3], [72.9, -52.4, 412.3], [65.9, 86.5, 302.0], [9.1, 103.3, 469.5], [-226.3, -124.7, 239.7], [-59.5, -178.2, 264.9], [-143.7, 49.5, 74.0], [84.9, -156.9, 83.9], [3.5, 160.8, -72.2], [-103.7, 42.1, -150.5], [174.4, 112.2, -255.4], [27.4, 190.0, -312.2], [112.8, -89.7, -520.8]]}

Bonds of each atom but hydrogen, with their lengths:
C1: O2 140.9, H12 109.4, H13 109.2, H14 108.6
O2: C1 140.9, C3 141.9
C3: O2 141.9, C4 149.5, H15 108.9, H16 109.7
C4: C3 149.5, C5 133.4, H17 108.1
C5: C4 133.4, O6 135.3, H18 108.2
O6: C5 135.3, C7 141.8
C7: O6 141.8, C8 150.7, H19 109.2, H20 109.2
C8: C7 150.7, C9 150.6, H21 108.7, H22 109.3
C9: C8 150.6, O10 120.2, O11 134.8
O10: C9 120.2
O11: C9 134.8, H23 96.6

Double bonds: C4=C5, C9=O10

C4=C5 E: C3 and O6 on opposite sides

SMILES: COC/C=C/OCCC(=O)O


{"atoms": ["O", "C", "C", "S", "C", "O", "C", "C", "C", "C", "C", "C", "H", "H", "H", "H", "H", "H", "H", "H", "H", "H"],
 "positions": [[-152.0, -234.5, 183.1], [-56.7, -163.6, 160.7], [71.6, -216.8, 101.7], [208.6, -203.7, 220.4], [-61.5, -16.1, 198.8], [29.6, 64.3, 126.6], [1.2, 87.2, -5.4], [-109.5, 35.4, -71.8], [-127.1, 64.5, -207.2], [-36.2, 143.7, -275.5], [74.3, 194.8, -207.5], [93.2, 166.9, -73.3], [58.0, -322.6, 80.7], [97.7, -164.5, 10.0], [227.1, -72.1, 205.5], [-31.7, -7.9, 303.1], [-164.2, 19.4, 189.0], [-182.0, -26.8, -21.5], [-213.1, 24.0, -258.6], [-50.8, 165.5, -380.3], [145.9, 257.0, -259.5], [178.1, 206.0, -19.0]]}

Bonds of each atom but hydrogen, with their lengths:
O1: C2 120.9
C2: O1 120.9, C3 150.9, C5 152.4
C3: C2 150.9, S4 181.7, H13 108.7, H14 108.7
S4: C3 181.7, H15 133.7
C5: C2 152.4, O6 141.3, H16 108.8, H17 109.1
O6: C5 141.3, C7 136.9
C7: O6 136.9, C8 139.1, C12 139.4
C8: C7 139.1, C9 139.6, H18 108.0
C9: C8 139.6, C10 138.6, H19 108.1
C10: C9 138.6, C11 139.4, H20 108.0
C11: C10 139.4, C12 138.4, H21 108.2
C12: C7 139.4, C11 138.4, H22 108.1

Double bond: O1=C2
Aromatic bonds: C7:C8, C7:C12, C8:C9, C9:C10, C10:C11, C11:C12

SMILES: O=C(CS)COc1ccccc1